Conformers (calculated, gas phase, atoms numbered as in the SMILES, hydrogens last, ±0.004 eV)

NCCC=C=C[SiH3]

conformer: shape, ΔE (eV)
1: H8-N1-C2-C3 -62°; N1-C2-C3-C4 -63°; C2-C3-C4-C5 110°, 0.000
2: H8-N1-C2-C3 54°; N1-C2-C3-C4 -68°; C2-C3-C4-C5 -16°, 0.013
3: H8-N1-C2-C3 -172°; N1-C2-C3-C4 64°; C2-C3-C4-C5 125°, 0.021
4: H8-N1-C2-C3 -72°; N1-C2-C3-C4 60°; C2-C3-C4-C5 106°, 0.023
5: H8-N1-C2-C3 70°; N1-C2-C3-C4 63°; C2-C3-C4-C5 124°, 0.023

NCCC=C=Cc1ccccc1

1: H13-N1-C2-C3 -73°; N1-C2-C3-C4 69°; C2-C3-C4-C5 7°; C5-C6-C7-C8 -5°, 0.000
2: H13-N1-C2-C3 -53°; N1-C2-C3-C4 67°; C2-C3-C4-C5 -101°; C5-C6-C7-C8 13°, 0.026
3: H13-N1-C2-C3 -56°; N1-C2-C3-C4 64°; C2-C3-C4-C5 -112°; C5-C6-C7-C8 178°, 0.032
4: H13-N1-C2-C3 -177°; N1-C2-C3-C4 66°; C2-C3-C4-C5 -117°; C5-C6-C7-C8 0°, 0.039
5: H13-N1-C2-C3 171°; N1-C2-C3-C4 -63°; C2-C3-C4-C5 -121°; C5-C6-C7-C8 3°, 0.054

Nc1ccc(C=C=CCC(F)(F)F)cc1

1: H16-N1-C2-C3 -157°; C4-C5-C6-C7 -4°; C7-C8-C9-C10 -112°; C8-C9-C10-F11 61°, 0.000
2: H16-N1-C2-C3 -157°; C4-C5-C6-C7 176°; C7-C8-C9-C10 -115°; C8-C9-C10-F11 -179°, 0.000
3: H16-N1-C2-C3 -26°; C4-C5-C6-C7 178°; C7-C8-C9-C10 116°; C8-C9-C10-F11 -63°, 0.018

Nc1ccc(C=C=CC[C@H]2CO2)cc1

1: H15-N1-C2-C3 -27°; C4-C5-C6-C7 -177°; C7-C8-C9-C10 -118°; C8-C9-C10-C11 -143°, 0.000
2: H15-N1-C2-C3 157°; C4-C5-C6-C7 0°; C7-C8-C9-C10 -7°; C8-C9-C10-C11 93°, 0.001
3: H15-N1-C2-C3 -28°; C4-C5-C6-C7 -4°; C7-C8-C9-C10 -119°; C8-C9-C10-C11 -143°, 0.004
4: H15-N1-C2-C3 156°; C4-C5-C6-C7 -2°; C7-C8-C9-C10 123°; C8-C9-C10-C11 -26°, 0.005
5: H15-N1-C2-C3 157°; C4-C5-C6-C7 -16°; C7-C8-C9-C10 -10°; C8-C9-C10-C11 -146°, 0.011

Nc1ccc(C=C=CCCF)cc1

1: H14-N1-C2-C3 -26°; C4-C5-C6-C7 180°; C7-C8-C9-C10 3°; C8-C9-C10-F11 178°, 0.000
2: H14-N1-C2-C3 156°; C4-C5-C6-C7 -179°; C7-C8-C9-C10 4°; C8-C9-C10-F11 179°, 0.001
3: H14-N1-C2-C3 -157°; C4-C5-C6-C7 -1°; C7-C8-C9-C10 118°; C8-C9-C10-F11 62°, 0.002
4: H14-N1-C2-C3 -157°; C4-C5-C6-C7 180°; C7-C8-C9-C10 -118°; C8-C9-C10-F11 -63°, 0.006
5: H14-N1-C2-C3 -27°; C4-C5-C6-C7 1°; C7-C8-C9-C10 -108°; C8-C9-C10-F11 -175°, 0.012

Nc1ccc(C=C=CCOc2ccccc2)cc1

1: H19-N1-C2-C3 26°; C4-C5-C6-C7 172°; C7-C8-C9-O10 121°; C8-C9-O10-C11 -75°; C9-O10-C11-C12 -8°, 0.000
2: H19-N1-C2-C3 -26°; C4-C5-C6-C7 -7°; C7-C8-C9-O10 124°; C8-C9-O10-C11 -75°; C9-O10-C11-C12 -6°, 0.001
3: H19-N1-C2-C3 156°; C4-C5-C6-C7 -177°; C7-C8-C9-O10 127°; C8-C9-O10-C11 176°; C9-O10-C11-C12 -177°, 0.077
4: H19-N1-C2-C3 -158°; C4-C5-C6-C7 0°; C7-C8-C9-O10 -127°; C8-C9-O10-C11 -178°; C9-O10-C11-C12 -2°, 0.085